Calculated bond lengths and angles (isolated molecules, atoms numbered as in the SMILES, hydrogens last):

C=C[C@H](N/C=C/CC)c1cccs1:

bond: length (Å)
- C1=C2: 1.331
- C2-C3: 1.509
- C3-N4: 1.448
- N4-C5: 1.393
- C5=C6: 1.338
- C6-C7: 1.498
- C7-C8: 1.527
- C3-C9: 1.509
- C9:C10: 1.366
- C10:C11: 1.423
- C11:C12: 1.365
- C12:S13: 1.713
- S13:C9: 1.720

angle: value (degrees)
- C1-C2-C3: 125.5
- C2-C3-N4: 107.6
- C2-C3-C9: 113.3
- N4-C3-C9: 113.7
- C3-N4-C5: 120.3
- N4-C5-C6: 127.0
- C5-C6-C7: 122.9
- C6-C7-C8: 112.1
- C3-C9-C10: 128.4
- C3-C9-S13: 120.9
- C10-C9-S13: 110.8
- C9-C10-C11: 113.0
- C10-C11-C12: 112.4
- C11-C12-S13: 111.4

C=C[C@H](N/C=C\CC)c1cccs1:

bond: length (Å)
- C1=C2: 1.331
- C2-C3: 1.504
- C3-N4: 1.462
- N4-C5: 1.402
- C5=C6: 1.337
- C6-C7: 1.499
- C7-C8: 1.529
- C3-C9: 1.508
- C9:C10: 1.367
- C10:C11: 1.423
- C11:C12: 1.365
- C12:S13: 1.713
- S13:C9: 1.724

angle: value (degrees)
- C1-C2-C3: 124.9
- C2-C3-N4: 111.4
- C2-C3-C9: 111.3
- N4-C3-C9: 112.0
- C3-N4-C5: 114.8
- N4-C5-C6: 126.6
- C5-C6-C7: 126.0
- C6-C7-C8: 111.3
- C3-C9-C10: 127.9
- C3-C9-S13: 121.0
- C10-C9-S13: 110.8
- C9-C10-C11: 113.1
- C10-C11-C12: 112.3
- C11-C12-S13: 111.7